# Reaction enthalpies from bond strengths (computed, isolated molecules, 298.15 K, bond dissociation enthalpies in kJ/mol, from a machine-learned potential, ±2 kJ/mol)

O=CCNC(=O)OCCl + N -> NC(Cl)OC(=O)NCC=O + [H][H]
Broken: C-H in O=CCNC(=O)OCCl 406, N-H in N 449
Formed: C-N in NC(Cl)OC(=O)NCC=O 381, H-H in [H][H] 435
ΔH = 855 - 816 = 39 kJ/mol

O=CCNC(=O)OCO + Br -> OCBr + O=CCNC(=O)O
Broken: C-O in O=CCNC(=O)OCO 395, Br-H in Br 365
Formed: C-Br in OCBr 287, O-H in O=CCNC(=O)O 463
ΔH = 760 - 750 = 10 kJ/mol

O=CCNC(=O)OCS + [H][H] -> S + COC(=O)NCC=O
Broken: S-C in O=CCNC(=O)OCS 313, H-H in [H][H] 435
Formed: S-H in S 380, C-H in COC(=O)NCC=O 415
ΔH = 748 - 795 = -47 kJ/mol

O=CCOC(=O)NCCl + C -> CCOC(=O)NCCl + C=O
Broken: C-C in O=CCOC(=O)NCCl 339, C-H in C 438
Formed: C-C in CCOC(=O)NCCl 380, C-H in C=O 368
ΔH = 777 - 748 = 29 kJ/mol

O=CCOC(=O)NCO + S -> O=C(NCO)OCS + C=O
Broken: C-C in O=CCOC(=O)NCO 339, S-H in S 380
Formed: C-S in O=C(NCO)OCS 313, C-H in C=O 368
ΔH = 719 - 681 = 38 kJ/mol

O=CCOC(=O)NCS + C -> CS + CNC(=O)OCC=O
Broken: S-C in O=CCOC(=O)NCS 291, C-H in C 438
Formed: S-C in CS 311, C-H in CNC(=O)OCC=O 395
ΔH = 729 - 706 = 23 kJ/mol